**Computed enthalpies of homolysis of O=C(NCS)c1cccc(Cl)c1 (gas phase, 298.15 K, ±2 kJ/mol)**

bond	radicals formed	enthalpy of homolysis (kJ/mol)
C-N	O=[C]c1cccc(Cl)c1 + [NH]CS	405
C-N	[NH]C(=O)c1cccc(Cl)c1 + [CH2]S	374
C-S	[CH2]NC(=O)c1cccc(Cl)c1 + sulfanyl radical, [SH]	288
C-C	O=[C]NCS + Clc1c[c]ccc1	427
C-Cl	O=C(NCS)c1c[c]ccc1 + chlorine atom, [Cl]	404
N-H	O=C([N]CS)c1cccc(Cl)c1 + hydrogen atom, [H]	444
C-H	O=C(N[CH]S)c1cccc(Cl)c1 + hydrogen atom, [H]	385
S-H	O=C(NC[S])c1cccc(Cl)c1 + hydrogen atom, [H]	371
C-H	O=C(NCS)c1[c]ccc(Cl)c1 + hydrogen atom, [H]	468
C-H	O=C(NCS)c1c[c]cc(Cl)c1 + hydrogen atom, [H]	473
C-H	O=C(NCS)c1cc[c]c(Cl)c1 + hydrogen atom, [H]	480
C-H	O=C(NCS)c1[c]c(Cl)ccc1 + hydrogen atom, [H]	472